Geometry of CC(C)Sc1ccc([N+](=O)[O-])c(/N=C\c2n[nH]c(S)n2)c1, C12H13N5O2S2, calculated (gas phase, Å, at the energy minimum):

Rotational constants (GHz): 0.283, 0.229, 0.160

34
CC(C)Sc1ccc([N+](=O)[O-])c(/N=C\c2n[nH]c(S)n2)c1
N -0.369 0.544 -2.749
S 2.953 -2.586 0.808
O 2.117 1.393 -3.391
C 2.014 -2.309 -0.633
N 1.365 -1.211 -0.952
N 1.066 -2.761 -2.582
C -0.038 -0.662 -2.975
C -1.108 -1.169 2.022
H -0.420 -1.019 1.191
S -1.539 1.566 2.181
H 2.094 3.567 -0.331
N 1.961 2.321 -2.608
C -0.572 1.751 0.726
H -0.391 -1.118 -3.894
H -0.540 -1.132 2.952
C 0.801 -1.536 -2.155
H 0.695 3.201 1.694
C 1.041 2.130 -1.496
O 2.541 3.397 -2.683
H -3.932 0.438 3.244
C -0.829 1.065 -0.453
C -0.005 1.209 -1.570
N 1.848 -3.243 -1.592
H -2.805 -0.173 1.135
H -1.549 -2.163 1.926
H -1.662 0.382 -0.533
H 2.223 -4.172 -1.650
C 0.488 2.667 0.778
C -2.208 -0.120 2.046
C -3.130 -0.297 3.245
C 1.273 2.867 -0.339
H -2.570 -0.196 4.175
H 2.759 -1.336 1.243
H -3.571 -1.293 3.222